Calculated proton affinities (isolated molecules, 298.15 K, machine-learned potential, ±0.02 eV)

COC1CCC(c2ccccc2)CC1

ion formed,atom,proton affinity (eV)
C[OH+]C1CCC(c2ccccc2)CC1,O,8.676

CS(=O)(=O)C1CCC(C(F)(F)F)CC1

ion formed,atom,proton affinity (eV)
CS(=O)(=[OH+])C1CCC(C(F)(F)F)CC1,O,8.413

CS(=O)(=O)C1CCC([N+](=O)[O-])CC1

ion formed,atom,proton affinity (eV)
CS(=O)(=[OH+])C1CCC([N+](=O)[O-])CC1,O,8.587

CSC1CCC(C(C)=O)CC1

ion formed,atom,proton affinity (eV)
C[SH+]C1CCC(C(C)=O)CC1,S,8.875

CSC1CCC(N)CC1

ion formed,atom,proton affinity (eV)
C[SH+]C1CCC(N)CC1,S,9.036